# Computed geometry (isolated molecules, Å, at the energy minimum)

20
C10H7NO2
H 2.133 -2.315 1.731
C -0.665 0.358 -0.216
C 2.207 -1.244 1.776
O 1.736 0.920 1.450
H -3.607 0.319 -0.970
C 0.155 -0.523 0.413
H -0.576 1.427 -0.265
C 3.202 -0.453 2.429
N -1.425 -1.744 -0.568
C -1.643 -0.477 -0.814
C 1.347 -0.360 1.202
H -1.989 2.464 -4.215
C 2.867 0.841 2.199
O -0.276 -1.783 0.222
C -2.837 -0.085 -1.630
C -2.510 0.913 -2.648
C -2.230 1.741 -3.476
H 3.305 1.779 2.484
H 4.049 -0.800 2.991
H -3.246 -0.980 -2.095
SMILES: C#CCc1cc(-c2ccco2)on1

14
C7H4N2O
O 1.833 -0.286 -0.499
N 1.782 0.352 -1.723
C 0.132 1.488 -2.998
H -1.288 0.643 -0.522
C -1.937 -0.659 2.431
C -0.252 0.430 -0.704
H 0.792 -1.934 1.332
N -0.247 2.072 -3.921
C 0.623 -0.231 0.089
H -2.916 -0.574 2.835
C 0.541 0.772 -1.831
C 0.518 -0.882 1.426
H 1.245 -0.427 2.101
C -0.825 -0.763 1.983
SMILES: C#CCc1cc(C#N)no1